Reaction enthalpies from bond strengths (calculated, isolated molecules, 298.15 K, bond dissociation enthalpies in kcal/mol, machine-learned potential, ±0.5 kcal/mol)

COC(=O)n1cnnc1 + N -> CN + O=C(O)n1cnnc1; broken C-O in COC(=O)n1cnnc1 91.7, N-H in N 107.2; formed C-N in CN 84.2, O-H in O=C(O)n1cnnc1 112.9; ΔH 198.9 - 197.1 = 1.8 kcal/mol